## Computed conformers (gas phase, atoms numbered as in the SMILES, hydrogens last, from a machine-learned potential, ±0.004 eV)

### CC#CCC(=O)C#CC

conformer  shape              energy above the lowest (eV)
1          C3-C4-C5-O6 125°   0.000
2          C3-C4-C5-O6 -124°  0.000
3          C3-C4-C5-O6 124°   0.001
4          C3-C4-C5-O6 0°     0.008

### CCOc1snnc1OC(F)(F)F

conformer  shape                                                                     energy above the lowest (eV)
1          C1-C2-O3-C4 -179°; C2-O3-C4-S5 0°; N7-C8-O9-C10 90°; C8-O9-C10-F11 59°    0.000
2          C1-C2-O3-C4 78°; C2-O3-C4-S5 18°; N7-C8-O9-C10 -91°; C8-O9-C10-F11 -178°  0.032
3          C1-C2-O3-C4 80°; C2-O3-C4-S5 10°; N7-C8-O9-C10 90°; C8-O9-C10-F11 178°    0.038
4          C1-C2-O3-C4 180°; C2-O3-C4-S5 0°; N7-C8-O9-C10 0°; C8-O9-C10-F11 -180°    0.065
5          C1-C2-O3-C4 79°; C2-O3-C4-S5 9°; N7-C8-O9-C10 0°; C8-O9-C10-F11 -180°     0.102

### CC(C)(C)[C@@]12C[C@@H](F)CC[C@@H]1NCN2

conformer  shape                                                                                               energy above the lowest (eV)
1          C1-C2-C5-C6 51°                                                                                     0.000
2          C1-C2-C5-C6 -65°                                                                                    0.063
3          C1-C2-C5-C6 -68°                                                                                    0.117
4          C1-C2-C5-C6 -73°; C2 on C5 equatorial; N14 on C5 axial; F8 on C7 equatorial; N12 on C11 equatorial  0.151
5          C1-C2-C5-C6 179°                                                                                    0.218

### CN(C)C/N=C/c1ccc(C(F)(F)F)cc1

conformer  shape                                                                        energy above the lowest (eV)
1          C1-N2-C4-N5 63°; N2-C4-N5-C6 -126°; N5-C6-C7-C8 -178°; C9-C10-C11-F12 1°     0.000
2          C1-N2-C4-N5 62°; N2-C4-N5-C6 -126°; N5-C6-C7-C8 1°; C9-C10-C11-F12 -168°     0.000
3          C1-N2-C4-N5 65°; N2-C4-N5-C6 125°; N5-C6-C7-C8 -180°; C9-C10-C11-F12 30°     0.001
4          C1-N2-C4-N5 -65°; N2-C4-N5-C6 -125°; N5-C6-C7-C8 -180°; C9-C10-C11-F12 -43°  0.064
5          C1-N2-C4-N5 -175°; N2-C4-N5-C6 69°; N5-C6-C7-C8 179°; C9-C10-C11-F12 32°     0.106

### CN(C)C/N=C\c1ccc(C(F)(F)F)cc1

conformer  shape                                                                      energy above the lowest (eV)
1          C1-N2-C4-N5 63°; N2-C4-N5-C6 -151°; N5-C6-C7-C8 146°; C9-C10-C11-F12 166°  0.000
2          C1-N2-C4-N5 63°; N2-C4-N5-C6 152°; N5-C6-C7-C8 36°; C9-C10-C11-F12 -157°   0.000
3          C1-N2-C4-N5 62°; N2-C4-N5-C6 151°; N5-C6-C7-C8 36°; C9-C10-C11-F12 101°    0.000
4          C1-N2-C4-N5 63°; N2-C4-N5-C6 148°; N5-C6-C7-C8 -143°; C9-C10-C11-F12 73°   0.001
5          C1-N2-C4-N5 -176°; N2-C4-N5-C6 96°; N5-C6-C7-C8 140°; C9-C10-C11-F12 83°   0.007

### CCOC[C@@](C)([C@@H](N)Br)n1nnnc1C(N)(N)OC

conformer  shape                                                                                                                                                        energy above the lowest (eV)
1          C1-C2-O3-C4 -179°; C2-O3-C4-C5 168°; O3-C4-C5-C6 54°; C4-C5-C7-N8 43°; C5-C7-N8-H31 -172°; hydrogen bond N8-H···N11 2.14 Å; hydrogen bond N17-H···O3 2.09 Å  0.000
2          C1-C2-O3-C4 -73°; C2-O3-C4-C5 -173°; O3-C4-C5-C6 -66°; C4-C5-C7-N8 -71°; C5-C7-N8-H31 57°; hydrogen bond N8-H···O3 2.06 Å; hydrogen bond N16-H···N13 2.10 Å  0.112
3          C1-C2-O3-C4 72°; C2-O3-C4-C5 168°; O3-C4-C5-C6 -173°; C4-C5-C7-N8 -172°; C5-C7-N8-H31 59°; hydrogen bond N16-H···N8 2.07 Å                                   0.153
4          C1-C2-O3-C4 -177°; C2-O3-C4-C5 178°; O3-C4-C5-C6 60°; C4-C5-C7-N8 15°; C5-C7-N8-H31 62°; hydrogen bond N8-H···N17 2.05 Å                                     0.260
5          C1-C2-O3-C4 177°; C2-O3-C4-C5 -137°; O3-C4-C5-C6 -157°; C4-C5-C7-N8 -176°; C5-C7-N8-H31 78°; hydrogen bond N17-H···N8 2.13 Å                                 0.354